**Geometry (calculated, isolated molecules, Å, at the energy minimum)**

27
C9H16O2
H 1.6620 3.9134 -0.7595
H -1.1964 -0.4263 -2.6393
O 0.7590 2.2555 -0.0557
H 0.5890 -0.9021 2.2034
H -0.9628 -0.2499 2.6875
C 1.9337 3.0692 -0.1360
H 0.6373 -1.9634 -1.7688
H -1.9556 -2.2556 1.9126
C -1.0058 0.2421 -1.7983
H -1.6134 -2.4308 -0.7920
C -1.5432 -1.5736 -0.1211
H 2.2306 3.4024 0.8550
H 2.7531 2.5099 -0.5803
C -0.3482 0.3096 0.6803
H -1.1949 0.9981 0.7071
H -2.5231 -1.0896 -0.0996
C -0.5046 -0.5535 -0.6029
C 0.8060 -1.2537 -0.9580
C -0.4164 -0.6828 1.8513
H -1.9356 0.7597 -1.5586
H -0.4140 -2.7826 1.2759
H 1.2254 -1.7942 -0.1102
C 0.9081 1.1383 0.6815
C -1.1117 -1.9468 1.2987
H -0.2766 0.9871 -2.1144
O 1.9418 0.8554 1.2332
H 1.5563 -0.5358 -1.2921

Structure: COC(=O)[C@@H]1CCCC1(C)C